Conformers of COC(=O)c1nsc([C@H](C)O)c1NC(=O)c1cn[nH]n1, calculated (gas phase, atoms numbered as in the SMILES, hydrogens last, from a machine-learned potential, ±0.004 eV)

conformer	shape	energy above the lowest (eV)
1	C1-O2-C3-O4 -1°; O2-C3-C5-N6 -15°; S7-C8-C9-C10 -135°; C8-C9-O11-H28 59°; C8-C12-N13-C14 50°; hydrogen bond O11-H···O15 1.82 Å; hydrogen bond N13-H···O4 2.02 Å	0.000
2	C1-O2-C3-O4 1°; O2-C3-C5-N6 13°; S7-C8-C9-C10 37°; C8-C9-O11-H28 -68°; C8-C12-N13-C14 -50°; hydrogen bond O11-H···O15 1.93 Å; hydrogen bond N13-H···O4 1.98 Å	0.083
3	C1-O2-C3-O4 -1°; O2-C3-C5-N6 163°; S7-C8-C9-C10 70°; C8-C9-O11-H28 -60°; C8-C12-N13-C14 52°	0.201
4	C1-O2-C3-O4 -1°; O2-C3-C5-N6 159°; S7-C8-C9-C10 -9°; C8-C9-O11-H28 63°; C8-C12-N13-C14 44°	0.248
5	C1-O2-C3-O4 -3°; O2-C3-C5-N6 47°; S7-C8-C9-C10 -103°; C8-C9-O11-H28 174°; C8-C12-N13-C14 -137°; hydrogen bond N13-H···O11 2.23 Å	0.253